Tautomeric equilibria (computed, gas phase, 298.15 K, machine-learned potential, ±0.03 eV)

tautomer A	tautomer B	ΔH (A to B) (eV)	ΔG (A to B) (eV)
C#CC(C[N+](=O)[O-])C(=O)NCC(C)C	C#CC(C=[N+]([O-])O)=C(O)NCC(C)C	0.689	0.726
C#CC(C[N+](=O)[O-])C(=O)NCC(C)C	C#CC(C=[N+]([O-])O)C(=O)NCC(C)C	0.533	0.550
C#CC(C[N+](=O)[O-])C(=O)NCC(C)C	C#CC(C[N+](=O)[O-])=C(O)NCC(C)C	0.759	0.771
C#CC(C[N+](=O)[O-])C(=O)NCC(C)C	C#CC(C=[N+]([O-])O)C(O)=NCC(C)C	1.267	1.260
O=CC(NC(=O)c1ccccc1)C1CC1	OC=C(N=C(O)c1ccccc1)C1CC1	0.761	0.759
O=CC(NC(=O)c1ccccc1)C1CC1	O=C(NC(=CO)C1CC1)c1ccccc1	0.202	0.221
O=CC(NC(=O)c1ccccc1)C1CC1	O=CC(N=C(O)c1ccccc1)C1CC1	0.561	0.580
COc1nc(N(C)C)c[nH]1	COc1ncc(N(C)C)[nH]1	0.132	0.130
CN(C)c1nnn(C(=O)OC(=O)NC=NO)n1	CN(C)c1nnn(C(=O)OC(O)=NCN=O)n1	1.663	1.664
CN(C)c1nnn(C(=O)OC(=O)NC=NO)n1	CN(C)c1nnn(C(=O)OC(O)=NC=NO)n1	0.726	0.745
CN(C)c1nnn(C(=O)OC(=O)NC=NO)n1	CN(C)c1nnn(C(=O)OC(=O)NCN=O)n1	0.924	0.900
CN(C)c1nnn(C(=O)OC(=O)NC=NO)n1	CN(C)c1nnn(C(=O)OC(=O)N=CNO)n1	0.522	0.501
N#CC1CC(CO)C(=O)O1	N#CC1CC(CO)=C(O)O1	1.028	0.995
C#Cc1cc(C(N)=O)cc(C(=O)OC)c1	C#Cc1cc(C(=N)O)cc(C(=O)OC)c1	0.503	0.519
CC(=O)NN1CCC(C(N)=O)CC1=O	CC(O)=NN1CCC(C(N)=O)C=C1O	1.171	1.173
CC(=O)NN1CCC(C(N)=O)CC1=O	CC(O)=NN1CCC(C(N)=O)CC1=O	0.311	0.311
CC(=O)NN1CCC(C(N)=O)CC1=O	C=C(O)NN1CCC(=C(N)O)C=C1O	2.756	2.762
CC(=O)NN1CCC(C(N)=O)CC1=O	CC(=O)NN1CCC(C(=N)O)C=C1O	1.607	1.614
NC(=S)Nc1cccs1	N=C(S)Nc1cccs1	0.531	0.533
NC(=S)Nc1cccs1	NC(S)=Nc1cccs1	0.341	0.356
NC(=S)Nc1cccs1	N=C(S)N=C1CC=CS1	1.000	1.000
NC(=S)Nc1cccs1	NC(=S)N=C1CC=CS1	0.425	0.452